**Conformers (calculated, isolated molecules, atoms numbered as in the SMILES, hydrogens last, ±0.1 kcal/mol)**

**c1cc2c(NC3CCCCC3)snc2cn1**

conformer,shape,relative energy (kcal/mol)
1,C3-C4-N5-C6 -163°; C4-N5-C6-C7 -163°; N5 on C6 equatorial,0.00
2,C3-C4-N5-C6 -168°; C4-N5-C6-C7 73°; N5 on C6 axial,0.86
3,C3-C4-N5-C6 -168°; C4-N5-C6-C7 -82°; N5 on C6 axial,0.97
4,C3-C4-N5-C6 -59°; C4-N5-C6-C7 -63°; N5 on C6 equatorial,1.91
5,C3-C4-N5-C6 -167°; C4-N5-C6-C7 59°; N5 on C6 equatorial,2.40

**C[Si](C)(C)C(=C=O)CC1CC1**

conformer,shape,relative energy (kcal/mol)
1,C1-Si2-C5-C6 -121°; Si2-C5-C8-C9 166°; C5-C8-C9-C10 151°,0.00
2,C1-Si2-C5-C6 -126°; Si2-C5-C8-C9 -94°; C5-C8-C9-C10 -85°,0.42
3,C1-Si2-C5-C6 1°; Si2-C5-C8-C9 109°; C5-C8-C9-C10 85°,0.50
4,C1-Si2-C5-C6 14°; Si2-C5-C8-C9 -58°; C5-C8-C9-C10 -148°,0.71
5,C1-Si2-C5-C6 -121°; Si2-C5-C8-C9 126°; C5-C8-C9-C10 -81°,0.90